Calculated effects of one substituent (isolated molecules, 298.15 K, ±2 kJ/mol)

Bond dissociation enthalpy:

substituent: molecule; product; bond dissociation enthalpy (kJ/mol)
- aminomethyl: CC(=O)Oc1ccc(CN)[nH]1; CC(=O)OC1=CC=C(CN)[N]1 + [H]; 361.6
- ethyl: CCc1ccc(OC(C)=O)[nH]1; CCC1=CC=C(OC(C)=O)[N]1 + [H]; 358.2
- isopropyl: CC(=O)Oc1ccc(C(C)C)[nH]1; CC(=O)OC1=CC=C(C(C)C)[N]1 + [H]; 357.8
- methoxycarbonyl: COC(=O)c1ccc(OC(C)=O)[nH]1; COC(=O)C1=CC=C(OC(C)=O)[N]1 + [H]; 391.1
- hydroxy: CC(=O)Oc1ccc(O)[nH]1; CC(=O)OC1=CC=C(O)[N]1 + [H]; 311.3
- nitro: CC(=O)Oc1ccc([N+](=O)[O-])[nH]1; CC(=O)OC1=CC=C([N+](=O)[O-])[N]1 + [H]; 387.9
- chloro: CC(=O)Oc1ccc(Cl)[nH]1; CC(=O)OC1=CC=C(Cl)[N]1 + [H]; 349.8
- trifluoromethyl: CC(=O)Oc1ccc(C(F)(F)F)[nH]1; CC(=O)OC1=CC=C(C(F)(F)F)[N]1 + [H]; 379.2
- cyclopropyl: CC(=O)Oc1ccc(C2CC2)[nH]1; CC(=O)OC1=CC=C(C2CC2)[N]1 + [H]; 350.0
- phenyl: CC(=O)Oc1ccc(-c2ccccc2)[nH]1; CC(=O)OC1=CC=C(c2ccccc2)[N]1 + [H]; 345.6
- carbamoyl: CC(=O)Oc1ccc(C(N)=O)[nH]1; CC(=O)OC1=CC=C(C(N)=O)[N]1 + [H]; 368.2
- methylsulfonyl: CC(=O)Oc1ccc(S(C)(=O)=O)[nH]1; CC(=O)OC1=CC=C(S(C)(=O)=O)[N]1 + [H]; 382.4
- vinyl: C=Cc1ccc(OC(C)=O)[nH]1; C=CC1=CC=C(OC(C)=O)[N]1 + [H]; 349.9
- carboxy: CC(=O)Oc1ccc(C(=O)O)[nH]1; CC(=O)OC1=CC=C(C(=O)O)[N]1 + [H]; 393.3
- acetyl: CC(=O)Oc1ccc(C(C)=O)[nH]1; CC(=O)OC1=CC=C(C(C)=O)[N]1 + [H]; 382.5
- formyl: CC(=O)Oc1ccc(C=O)[nH]1; CC(=O)OC1=CC=C(C=O)[N]1 + [H]; 386.1
- amino: CC(=O)Oc1ccc(N)[nH]1; CC(=O)OC1=CC=C(N)[N]1 + [H]; 307.5
- tert-butyl: CC(=O)Oc1ccc(C(C)(C)C)[nH]1; CC(=O)OC1=CC=C(C(C)(C)C)[N]1 + [H]; 358.4
- mercapto: CC(=O)Oc1ccc(S)[nH]1; CC(=O)OC1=CC=C(S)[N]1 + [H]; 344.2
- benzyl: CC(=O)Oc1ccc(Cc2ccccc2)[nH]1; CC(=O)OC1=CC=C(Cc2ccccc2)[N]1 + [H]; 359.5
- methylthio: CSc1ccc(OC(C)=O)[nH]1; CSC1=CC=C(OC(C)=O)[N]1 + [H]; 344.2
- hydroxymethyl: CC(=O)Oc1ccc(CO)[nH]1; CC(=O)OC1=CC=C(CO)[N]1 + [H]; 357.0
- ethynyl: C#Cc1ccc(OC(C)=O)[nH]1; C#CC1=CC=C(OC(C)=O)[N]1 + [H]; 363.8
- dimethylamino: CC(=O)Oc1ccc(N(C)C)[nH]1; CC(=O)OC1=CC=C(N(C)C)[N]1 + [H]; 300.0
- fluoro: CC(=O)Oc1ccc(F)[nH]1; CC(=O)OC1=CC=C(F)[N]1 + [H]; 333.5
- acetamido: CC(=O)Nc1ccc(OC(C)=O)[nH]1; CC(=O)NC1=CC=C(OC(C)=O)[N]1 + [H]; 328.4
- bromo: CC(=O)Oc1ccc(Br)[nH]1; CC(=O)OC1=CC=C(Br)[N]1 + [H]; 352.9
- cyano: CC(=O)Oc1ccc(C#N)[nH]1; CC(=O)OC1=CC=C(C#N)[N]1 + [H]; 377.1
- methoxy: COc1ccc(OC(C)=O)[nH]1; COC1=CC=C(OC(C)=O)[N]1 + [H]; 314.5
- acetoxy: CC(=O)Oc1ccc(OC(C)=O)[nH]1; CC(=O)OC1=CC=C(OC(C)=O)[N]1 + [H]; 341.0
- H: CC(=O)Oc1ccc[nH]1; CC(=O)OC1=CC=C[N]1 + [H]; 371.0

Hydrogenation of the C=O bond with [H][H]:

substituent: molecule; product; reaction enthalpy (kJ/mol)
- carboxy: CCCC(=O)CC(=O)O; CCCC(O)CC(=O)O; -73.6
- methylperoxy: CCCC(=O)COOC; CCCC(O)COOC; -66.1
- fluoro: CCCC(=O)CF; CCCC(O)CF; -71.2
- vinyl: C=CCC(=O)CCC; C=CCC(O)CCC; -63.8
- methyl: CCCC(=O)CC; CCCC(O)CC; -53.7
- ethyl: CCCC(=O)CCC; CCCC(O)CCC; -53.6
- tert-butyl: CCCC(=O)CC(C)(C)C; CCCC(O)CC(C)(C)C; -49.7
- carbamoyl: CCCC(=O)CC(N)=O; CCCC(O)CC(N)=O; -63.1
- trimethylsilyl: CCCC(=O)C[Si](C)(C)C; CCCC(O)C[Si](C)(C)C; -39.9
- bromo: CCCC(=O)CBr; CCCC(O)CBr; -73.6
- aminomethyl: CCCC(=O)CCN; CCCC(O)CCN; -62.5
- chloro: CCCC(=O)CCl; CCCC(O)CCl; -74.8
- amino: CCCC(=O)CN; CCCC(O)CN; -65.4
- ethynyl: C#CCC(=O)CCC; C#CCC(O)CCC; -67.9
- hydroxymethyl: CCCC(=O)CCO; CCCC(O)CCO; -51.5
- methylsulfonyl: CCCC(=O)CS(C)(=O)=O; CCCC(O)CS(C)(=O)=O; -64.5
- cyano: CCCC(=O)CC#N; CCCC(O)CC#N; -70.3
- phosphonooxy: CCCC(=O)COP(=O)(O)O; CCCC(O)COP(=O)(O)O; -65.1
- trifluoromethyl: CCCC(=O)CC(F)(F)F; CCCC(O)CC(F)(F)F; -71.0
- mercapto: CCCC(=O)CS; CCCC(O)CS; -65.1
- hydroxy: CCCC(=O)CO; CCCC(O)CO; -55.0
- methylthio: CCCC(=O)CSC; CCCC(O)CSC; -61.9
- methoxy: CCCC(=O)COC; CCCC(O)COC; -71.1
- acetamido: CCCC(=O)CNC(C)=O; CCCC(O)CNC(C)=O; -59.3
- isopropenyl: C=C(C)CC(=O)CCC; C=C(C)CC(O)CCC; -61.8
- methoxycarbonyl: CCCC(=O)CC(=O)OC; CCCC(O)CC(=O)OC; -75.0
- phenyl: CCCC(=O)Cc1ccccc1; CCCC(O)Cc1ccccc1; -60.1
- benzyl: CCCC(=O)CCc1ccccc1; CCCC(O)CCc1ccccc1; -53.0
- H: CCCC(C)=O; CCCC(C)O; -55.1
- acetoxy: CCCC(=O)COC(C)=O; CCCC(O)COC(C)=O; -66.5
- cyclopropyl: CCCC(=O)CC1CC1; CCCC(O)CC1CC1; -60.6
- nitro: CCCC(=O)C[N+](=O)[O-]; CCCC(O)C[N+](=O)[O-]; -78.7
- isopropyl: CCCC(=O)CC(C)C; CCCC(O)CC(C)C; -51.5
- dimethylamino: CCCC(=O)CN(C)C; CCCC(O)CN(C)C; -70.4
- azido: CCCC(=O)CN=[N+]=[N-]; CCCC(O)CN=[N+]=[N-]; -69.7

Proton affinity:

substituent: molecule; product; proton affinity (kJ/mol)
- isopropyl: CC(C)c1cccc(NCF)c1; CC(C)c1cccc([NH2+]CF)c1; 875.2
- dimethylamino: CN(C)c1cccc(NCF)c1; CN(C)c1cccc([NH2+]CF)c1; 888.0
- acetyl: CC(=O)c1cccc(NCF)c1; CC(=O)c1cccc([NH2+]CF)c1; 856.8
- trifluoromethyl: FCNc1cccc(C(F)(F)F)c1; FC[NH2+]c1cccc(C(F)(F)F)c1; 835.3
- aminomethyl: NCc1cccc(NCF)c1; NCc1cccc([NH2+]CF)c1; 883.0
- carbamoyl: NC(=O)c1cccc(NCF)c1; NC(=O)c1cccc([NH2+]CF)c1; 859.1
- ethyl: CCc1cccc(NCF)c1; CCc1cccc([NH2+]CF)c1; 873.7
- methylthio: CSc1cccc(NCF)c1; CSc1cccc([NH2+]CF)c1; 874.5
- hydroxy: Oc1cccc(NCF)c1; Oc1cccc([NH2+]CF)c1; 867.1
- cyclopropyl: FCNc1cccc(C2CC2)c1; FC[NH2+]c1cccc(C2CC2)c1; 871.9
- amino: Nc1cccc(NCF)c1; Nc1cccc([NH2+]CF)c1; 879.9
- ethynyl: C#Cc1cccc(NCF)c1; C#Cc1cccc([NH2+]CF)c1; 857.6
- benzyl: FCNc1cccc(Cc2ccccc2)c1; FC[NH2+]c1cccc(Cc2ccccc2)c1; 881.0
- acetoxy: CC(=O)Oc1cccc(NCF)c1; CC(=O)Oc1cccc([NH2+]CF)c1; 868.5
- tert-butyl: CC(C)(C)c1cccc(NCF)c1; CC(C)(C)c1cccc([NH2+]CF)c1; 878.2
- fluoro: FCNc1cccc(F)c1; FC[NH2+]c1cccc(F)c1; 845.4
- phenyl: FCNc1cccc(-c2ccccc2)c1; FC[NH2+]c1cccc(-c2ccccc2)c1; 872.4
- chloro: FCNc1cccc(Cl)c1; FC[NH2+]c1cccc(Cl)c1; 846.9
- nitro: O=[N+]([O-])c1cccc(NCF)c1; O=[N+]([O-])c1cccc([NH2+]CF)c1; 821.4
- methoxycarbonyl: COC(=O)c1cccc(NCF)c1; COC(=O)c1cccc([NH2+]CF)c1; 859.6
- carboxy: O=C(O)c1cccc(NCF)c1; O=C(O)c1cccc([NH2+]CF)c1; 851.3
- methoxy: COc1cccc(NCF)c1; COc1cccc([NH2+]CF)c1; 875.0
- cyano: N#Cc1cccc(NCF)c1; N#Cc1cccc([NH2+]CF)c1; 822.6
- vinyl: C=Cc1cccc(NCF)c1; C=Cc1cccc([NH2+]CF)c1; 867.8
- H: FCNc1ccccc1; FC[NH2+]c1ccccc1; 864.2
- methylsulfonyl: CS(=O)(=O)c1cccc(NCF)c1; CS(=O)(=O)c1cccc([NH2+]CF)c1; 835.9
- mercapto: FCNc1cccc(S)c1; FC[NH2+]c1cccc(S)c1; 860.5
- bromo: FCNc1cccc(Br)c1; FC[NH2+]c1cccc(Br)c1; 847.7
- acetamido: CC(=O)Nc1cccc(NCF)c1; CC(=O)Nc1cccc([NH2+]CF)c1; 882.3
- hydroxymethyl: OCc1cccc(NCF)c1; OCc1cccc([NH2+]CF)c1; 878.4
- formyl: O=Cc1cccc(NCF)c1; O=Cc1cccc([NH2+]CF)c1; 845.3
- methyl: Cc1cccc(NCF)c1; Cc1cccc([NH2+]CF)c1; 872.2